## Computed electron affinities of radicals (gas phase, 298.15 K, ±0.5 kcal/mol)

| radical | anion | electron affinity (kcal/mol) |
| --- | --- | --- |
| CC(C)(C)CCC[CH]C(N)=O | CC(C)(C)CCC[CH-]C(N)=O | 35.5 |
| CC(C)(C)CCC[CH]S(C)(=O)=O | CC(C)(C)CCC[CH-]S(C)(=O)=O | 46.7 |
| [CH2]C(=O)OCCCCOC(C)=O | [CH2-]C(=O)OCCCCOC(C)=O | 46.8 |
| CC(C)(C)CCCC[S] | CC(C)(C)CCCC[S-] | 48.0 |
| [CH2]C(=O)OCCCC[N+](=O)[O-] | [CH2-]C(=O)OCCCC[N+](=O)[O-] | 51.3 |
| [CH2]S(=O)(=O)CCCCC(C)(C)C | [CH2-]S(=O)(=O)CCCCC(C)(C)C | 51.8 |
| [CH2]C(=O)OCCCCN[N+](=O)[O-] | [CH2-]C(=O)OCCCCN[N+](=O)[O-] | 56.2 |
| CC(C)(C)CCCCC([NH])=O | CC(C)(C)CCCCC([NH-])=O | 67.7 |